**Conformers, calculated (gas phase, atoms numbered as in the SMILES, hydrogens last, from a machine-learned potential, ±0.4 kJ/mol)**

O=C1OC[C@@H](OC(F)(F)F)[C@@H]1c1cccs1:

conformer,shape,relative energy (kJ/mol)
1,C4-C5-O6-C7 -152°; C5-O6-C7-F8 64°; C5-C11-C12-C13 -113°,0.00
2,C4-C5-O6-C7 -100°; C5-O6-C7-F8 56°; C5-C11-C12-C13 -115°,0.76
3,C4-C5-O6-C7 -91°; C5-O6-C7-F8 176°; C5-C11-C12-C13 -108°,1.17
4,C4-C5-O6-C7 -153°; C5-O6-C7-F8 -176°; C5-C11-C12-C13 117°,3.84
5,C4-C5-O6-C7 -97°; C5-O6-C7-F8 56°; C5-C11-C12-C13 123°,4.63

O=C1OC[C@@H](OC(F)(F)F)[C@H]1c1cccs1:

conformer,shape,relative energy (kJ/mol)
1,C4-C5-O6-C7 -101°; C5-O6-C7-F8 -63°; C5-C11-C12-C13 94°,0.00
2,C4-C5-O6-C7 -111°; C5-O6-C7-F8 -61°; C5-C11-C12-C13 -97°,2.64
3,C4-C5-O6-C7 -155°; C5-O6-C7-F8 -174°; C5-C11-C12-C13 -115°,4.51
4,C4-C5-O6-C7 -87°; C5-O6-C7-F8 59°; C5-C11-C12-C13 94°,5.13

O=C1OC[C@@H](Oc2ccccc2)[C@@H]1C(F)(F)F:

conformer,shape,relative energy (kJ/mol)
1,C4-C5-O6-C7 -176°; C5-O6-C7-C8 -173°; C5-C13-C14-F15 -58°,0.00
2,C4-C5-O6-C7 -75°; C5-O6-C7-C8 -3°; C5-C13-C14-F15 -56°,1.88
3,C4-C5-O6-C7 -69°; C5-O6-C7-C8 -55°; C5-C13-C14-F15 -57°,6.48

O=C1OC[C@@H](Oc2ccccc2)[C@H]1C(F)(F)F:

conformer,shape,relative energy (kJ/mol)
1,C4-C5-O6-C7 -78°; C5-O6-C7-C8 179°; C5-C13-C14-F15 -165°,0.00
2,C4-C5-O6-C7 -76°; C5-O6-C7-C8 -3°; C5-C13-C14-F15 170°,7.40

O=C1OC[C@@H](Oc2ccccc2)[C@@H]1C(F)F:

conformer,shape,relative energy (kJ/mol)
1,C4-C5-O6-C7 -174°; C5-O6-C7-C8 -176°; C5-C13-C14-F15 67°,0.00
2,C4-C5-O6-C7 -74°; C5-O6-C7-C8 177°; C5-C13-C14-F15 -52°,2.10
3,C4-C5-O6-C7 -77°; C5-O6-C7-C8 1°; C5-C13-C14-F15 -52°,7.33
4,C4-C5-O6-C7 -144°; C5-O6-C7-C8 168°; C5-C13-C14-F15 -44°,9.50

O=C1OC[C@@H](Oc2ccccc2)[C@H]1C(F)F:

conformer,shape,relative energy (kJ/mol)
1,C4-C5-O6-C7 -70°; C5-O6-C7-C8 -57°; C5-C13-C14-F15 -170°,0.00
2,C4-C5-O6-C7 -70°; C5-O6-C7-C8 131°; C5-C13-C14-F15 -170°,0.03
3,C4-C5-O6-C7 -163°; C5-O6-C7-C8 -4°; C5-C13-C14-F15 -69°,3.48
4,C4-C5-O6-C7 -78°; C5-O6-C7-C8 180°; C5-C13-C14-F15 -54°,4.66
5,C4-C5-O6-C7 -74°; C5-O6-C7-C8 -5°; C5-C13-C14-F15 65°,6.19